Calculated geometry and vibrations (isolated molecules, Å, at the energy minimum)

CC(=O)N/C=C/C=C\c1cccs1, C10H11NOS:

24
CC(=O)N/C=C/C=C\c1cccs1
C 0.4572 0.3217 -1.6808
C 0.1473 0.6393 -0.4131
C -0.6000 2.3994 1.1912
S -0.5078 2.1373 3.9326
H 0.7185 -3.1826 -4.1449
H -1.0493 0.5991 5.7443
C 1.1626 -1.2539 -3.3823
C 1.5413 -2.6914 -3.6286
H -1.9227 -1.1625 4.0038
C -1.5138 -0.1979 3.7462
O 1.1191 -0.4253 -4.2679
H 0.1944 -0.1199 0.3587
N 0.8465 -0.9497 -2.0794
H 0.9148 -1.6727 -1.3856
H 1.7598 -3.2371 -2.7133
C -1.3915 0.2853 2.4172
C -0.2042 1.9872 -0.0309
H -1.7333 -0.2528 1.5467
C -1.0716 0.7031 4.6731
C -0.8519 1.5480 2.3472
H -0.7451 3.4616 1.3420
H 0.4261 1.0351 -2.4914
H 2.4080 -2.7135 -4.2829
H -0.1043 2.7423 -0.8018

Harmonic vibrations (cm^-1): 23, 30, 37, 58, 88, 122, 184, 193, 206, 292, 308, 382, 454, 480, 514, 538, 542, 585, 614, 624, 662, 707, 754, 768, 804, 849, 869, 871, 917, 958, 963, 1004, 1008, 1058, 1060, 1093, 1119, 1146, 1204, 1241, 1251, 1279, 1305, 1318, 1392, 1406, 1434, 1473, 1479, 1497, 1532, 1566, 1649, 1700, 1767, 3057, 3137, 3154, 3158, 3166, 3176, 3213, 3217, 3227, 3256, 3644
Zero-point energy: 118.3 kcal/mol
Entropy at 298.15 K (vibrations below 60 cm^-1 counted as 60): 488.6 J/(mol K)
Rotational constants (GHz): 2.013, 0.227, 0.209

CC(=O)N/C=C\C=C/c1cccs1, C10H11NOS:

24
CC(=O)N/C=C\C=C/c1cccs1
O 2.7811 -1.7089 -2.9450
N 0.8652 -0.7414 -2.2111
C -1.3030 1.1893 2.1914
H -0.0817 -0.5075 -2.4466
C -0.7712 0.4713 4.3448
H 2.3162 -0.8846 -0.7488
C 0.6431 0.1865 0.0133
C -1.4663 1.3061 0.7516
C 1.6350 -1.3748 -3.1593
H -1.7004 2.0228 5.5999
C -0.6725 0.2302 2.9509
C 1.3309 -0.4838 -0.9283
H -0.3456 -0.1714 5.0995
H 0.0324 -1.0562 -4.5966
H 1.6321 -1.4249 -5.2781
S -2.0263 2.3787 3.2122
C 0.9405 -1.6416 -4.4696
H -0.1948 -0.6369 2.5232
C -1.4774 1.6054 4.6330
C -0.6380 0.8235 -0.1989
H 0.6876 -2.6995 -4.5170
H -2.3459 1.8453 0.4217
H -0.9498 0.9870 -1.2251
H 1.1086 0.2855 0.9829

Harmonic vibrations (cm^-1): 14, 26, 38, 50, 91, 110, 171, 195, 212, 258, 370, 413, 461, 481, 513, 562, 583, 604, 610, 630, 690, 709, 756, 770, 798, 811, 857, 872, 920, 964, 974, 989, 1004, 1052, 1058, 1064, 1095, 1145, 1159, 1248, 1256, 1283, 1294, 1380, 1394, 1406, 1453, 1473, 1483, 1497, 1520, 1564, 1642, 1697, 1770, 3057, 3136, 3137, 3160, 3169, 3200, 3218, 3232, 3235, 3256, 3658
Zero-point energy: 118.5 kcal/mol
Entropy at 298.15 K (vibrations below 60 cm^-1 counted as 60): 487.0 J/(mol K)
Rotational constants (GHz): 2.596, 0.220, 0.207